**Vibrations, computed (isolated molecules, harmonic)**

**C=C[C@@H](CC(C)=O)C[C@@H](C=C)[Si](C)(C)C, C13H24OSi**

Frequencies (harmonic, cm-1): 24, 35, 42, 52, 72, 81, 88, 96, 125, 142, 147, 154, 160, 171, 178, 199, 206, 220, 245, 288, 294, 314, 330, 361, 415, 471, 488, 560, 565, 594, 649, 677, 696, 701, 704, 735, 764, 787, 817, 821, 855, 863, 865, 884, 913, 919, 942, 966, 1001, 1017, 1022, 1027, 1042, 1081, 1097, 1121, 1137, 1181, 1220, 1255, 1262, 1282, 1287, 1287, 1294, 1313, 1322, 1328, 1354, 1368, 1374, 1394, 1455, 1458, 1460, 1461, 1462, 1469, 1470, 1472, 1475, 1478, 1487, 1490, 1677, 1691, 1770, 3006, 3015, 3026, 3026, 3027, 3028, 3039, 3043, 3060, 3097, 3106, 3107, 3109, 3111, 3112, 3113, 3117, 3118, 3129, 3139, 3140, 3162, 3231, 3233
Zero-point energy: 884.1 kJ/mol
Entropy at 298.15 K (vibrations below 60 cm^-1 counted as 60): 628.6 J/(mol K)
Rotational constants (GHz): 0.911, 0.250, 0.233

**C=C[C@@H](CC(C)=O)C[C@H](C=C)c1ccc(Cl)cc1, C16H19ClO**

Frequencies (harmonic, cm-1): 18, 25, 28, 41, 58, 67, 80, 90, 104, 157, 161, 173, 213, 243, 266, 293, 317, 347, 360, 374, 393, 414, 428, 493, 508, 537, 546, 595, 637, 650, 694, 721, 740, 791, 818, 838, 839, 847, 903, 935, 947, 947, 960, 973, 979, 992, 1014, 1018, 1024, 1034, 1048, 1086, 1107, 1120, 1122, 1128, 1166, 1175, 1198, 1224, 1230, 1256, 1270, 1292, 1310, 1318, 1323, 1327, 1356, 1365, 1375, 1380, 1395, 1439, 1461, 1464, 1470, 1480, 1484, 1492, 1530, 1621, 1645, 1689, 1691, 1774, 3019, 3034, 3037, 3045, 3058, 3069, 3090, 3106, 3116, 3136, 3142, 3145, 3163, 3176, 3180, 3210, 3211, 3234, 3235
Zero-point energy: 806.6 kJ/mol
Entropy at 298.15 K (vibrations below 60 cm^-1 counted as 60): 601.7 J/(mol K)
Rotational constants (GHz): 0.444, 0.225, 0.173

**C=C[C@@H](CC(C)=O)C[C@@H](C=C)c1ccccc1, C16H20O**

Frequencies (harmonic, cm-1): 20, 33, 33, 46, 66, 71, 85, 99, 104, 149, 178, 203, 249, 271, 295, 309, 341, 376, 404, 410, 461, 470, 517, 534, 605, 610, 628, 682, 703, 712, 771, 814, 832, 845, 858, 877, 908, 926, 933, 941, 959, 982, 986, 999, 1003, 1017, 1019, 1025, 1050, 1058, 1092, 1099, 1119, 1131, 1168, 1173, 1198, 1201, 1218, 1234, 1258, 1282, 1302, 1312, 1323, 1329, 1343, 1360, 1370, 1384, 1394, 1405, 1454, 1459, 1464, 1475, 1485, 1486, 1488, 1532, 1632, 1652, 1688, 1692, 1772, 3017, 3019, 3044, 3045, 3053, 3071, 3091, 3114, 3120, 3136, 3142, 3146, 3163, 3170, 3172, 3185, 3194, 3206, 3232, 3233
Zero-point energy: 831.4 kJ/mol
Entropy at 298.15 K (vibrations below 60 cm^-1 counted as 60): 578.0 J/(mol K)
Rotational constants (GHz): 0.662, 0.263, 0.225

**C=C[C@@H](CC(C)=O)C[C@@H](C=C)c1ccco1, C14H18O2**

Frequencies (harmonic, cm-1): 22, 44, 63, 68, 75, 81, 100, 109, 133, 141, 199, 211, 263, 294, 311, 331, 356, 412, 451, 474, 503, 571, 598, 613, 616, 688, 702, 747, 759, 819, 824, 847, 878, 879, 899, 923, 933, 938, 940, 966, 977, 994, 1017, 1026, 1031, 1038, 1081, 1086, 1104, 1130, 1167, 1181, 1202, 1208, 1230, 1250, 1271, 1292, 1306, 1323, 1325, 1349, 1376, 1381, 1392, 1410, 1422, 1453, 1462, 1466, 1476, 1486, 1493, 1549, 1640, 1690, 1690, 1773, 3020, 3034, 3042, 3043, 3054, 3079, 3110, 3114, 3129, 3142, 3143, 3154, 3161, 3233, 3240, 3255, 3265, 3288
Zero-point energy: 753.8 kJ/mol
Entropy at 298.15 K (vibrations below 60 cm^-1 counted as 60): 553.8 J/(mol K)
Rotational constants (GHz): 0.578, 0.481, 0.358

**C=C[C@@H](CC(C)=O)C[C@H](C=C)c1ccco1, C14H18O2**

Frequencies (harmonic, cm-1): 30, 34, 44, 50, 66, 70, 82, 92, 135, 156, 183, 214, 231, 274, 310, 346, 364, 378, 422, 479, 501, 539, 594, 609, 646, 684, 715, 742, 760, 812, 817, 842, 876, 897, 899, 928, 936, 946, 950, 972, 993, 1016, 1021, 1025, 1028, 1043, 1083, 1095, 1115, 1124, 1165, 1170, 1184, 1228, 1240, 1253, 1264, 1282, 1302, 1317, 1319, 1341, 1360, 1370, 1379, 1393, 1420, 1460, 1464, 1470, 1480, 1484, 1492, 1552, 1642, 1690, 1692, 1774, 3026, 3036, 3039, 3055, 3060, 3080, 3096, 3108, 3116, 3141, 3145, 3154, 3163, 3236, 3236, 3256, 3267, 3292
Zero-point energy: 752.8 kJ/mol
Entropy at 298.15 K (vibrations below 60 cm^-1 counted as 60): 563.4 J/(mol K)
Rotational constants (GHz): 0.744, 0.331, 0.281

**C=C[C@@H](CC(C)=O)C[C@@H](C=C)c1cccs1, C14H18OS**

Frequencies (harmonic, cm-1): 26, 33, 42, 66, 69, 75, 101, 118, 128, 163, 179, 217, 255, 276, 296, 331, 346, 353, 406, 471, 496, 514, 547, 593, 606, 618, 642, 697, 705, 759, 806, 820, 843, 849, 856, 872, 904, 917, 941, 960, 965, 991, 998, 1023, 1028, 1035, 1055, 1090, 1092, 1110, 1135, 1143, 1174, 1197, 1218, 1255, 1261, 1304, 1304, 1323, 1332, 1345, 1374, 1382, 1392, 1396, 1406, 1454, 1460, 1466, 1474, 1479, 1486, 1497, 1575, 1690, 1692, 1772, 3016, 3017, 3022, 3043, 3054, 3081, 3089, 3114, 3121, 3141, 3143, 3153, 3163, 3210, 3223, 3235, 3238, 3254
Zero-point energy: 745.2 kJ/mol
Entropy at 298.15 K (vibrations below 60 cm^-1 counted as 60): 565.4 J/(mol K)
Rotational constants (GHz): 0.681, 0.262, 0.245